Calculated electron affinities of radicals (isolated molecules, 298.15 K, ±2 kJ/mol):

radical	anion	electron affinity (kJ/mol)
CP(C)C1CCC[N]C1	CP(C)C1CCC[N-]C1	90.0
CP(C)C1CC[N]CO1	CP(C)C1CC[N-]CO1	141.0
CP(C)C1CC[N]S1	CP(C)C1CC[N-]S1	94.2